Distorted molecules, calculated positions (Å), relaxed positions (Å), forces (meV/Å, ±9) and work on the way back, half of force times distance (meV). Atoms in the order of the SMILES, hydrogens last

CSC(=S)Cc1ccccc1

C1: at (-0.368, -3.806, 0.790); relaxed (-0.401, -3.775, 0.807); force (-4013, 224, -5073); work (27)
S2: at (-1.149, -2.155, 0.766); relaxed (-1.269, -2.211, 0.766); force (-4715, -4025, -2457); work (396)
C3: at (-0.237, -1.112, 1.467); relaxed (-0.127, -1.116, 1.460); force (5073, 2774, 2672); work (264)
S4: at (1.302, -1.379, 1.991); relaxed (1.345, -1.515, 2.034); force (661, -705, 476); work (72)
C5: at (-0.638, 0.310, 1.522); relaxed (-0.645, 0.310, 1.434); force (1883, 99, -3837); work (162)
C6: at (-0.096, 0.990, 0.164); relaxed (-0.174, 1.028, 0.191); force (-2479, 437, -539); work (98)
C7: at (-1.150, 1.133, -0.980); relaxed (-0.985, 1.091, -0.939); force (7324, 628, 1295); work (618)
C8: at (-0.528, 1.712, -2.138); relaxed (-0.541, 1.725, -2.095); force (-1691, 415, -150); work (10)
C9: at (0.762, 2.353, -2.169); relaxed (0.723, 2.302, -2.127); force (-1079, -4116, 6526); work (263)
C10: at (1.693, 2.214, -1.069); relaxed (1.539, 2.242, -1.002); force (-6973, -2841, 594); work (517)
C11: at (1.212, 1.529, 0.130); relaxed (1.095, 1.605, 0.150); force (-3805, 569, -5758); work (187)
H12: at (-1.217, -4.596, 0.312); relaxed (-1.085, -4.512, 0.393); force (2242, 2450, 982); work (291)
H13: at (0.452, -3.681, 0.132); relaxed (0.505, -3.715, 0.210); force (1032, -529, -287); work (25)
H14: at (-0.211, -4.144, 1.700); relaxed (-0.142, -4.027, 1.832); force (1271, -1206, 4308); work (258)
H15: at (-0.253, 0.773, 2.366); relaxed (-0.275, 0.814, 2.324); force (719, 774, 1481); work (-23)
H16: at (-1.644, 0.361, 1.466); relaxed (-1.737, 0.307, 1.464); force (-3444, 598, 85); work (144)
H17: at (-1.989, 0.512, -0.902); relaxed (-1.971, 0.643, -0.914); force (-1361, -239, -274); work (-26)
H18: at (-1.191, 1.794, -3.053); relaxed (-1.181, 1.768, -2.964); force (1046, -30, 1012); work (51)
H19: at (1.109, 2.805, -2.948); relaxed (1.069, 2.800, -3.022); force (1514, 2675, -4826); work (142)
H20: at (2.509, 2.757, -0.985); relaxed (2.522, 2.691, -1.022); force (3979, 2212, -110); work (-45)
H21: at (1.684, 1.528, 0.989); relaxed (1.734, 1.546, 1.021); force (2816, -166, 3881); work (131)

Sum of the work: 3559 meV. Energy above the relaxed shape: 3623 meV

O=C(/C=C(/O)c1cccs1)CBr

O1: at (-0.198, -1.445, 1.514); relaxed (-0.154, -1.622, 1.491); force (16854, -34283, -15389); work (3582)
C2: at (-0.607, -0.624, 1.863); relaxed (-0.621, -0.566, 1.884); force (-14476, 34038, 11674); work (1211)
C3: at (-0.628, 0.745, 1.317); relaxed (-0.686, 0.662, 1.124); force (1992, -386, -9226); work (849)
C4: at (-0.400, 0.982, -0.233); relaxed (-0.258, 0.900, -0.146); force (2933, -4804, 4315); work (593)
O5: at (-0.340, 2.212, -0.770); relaxed (-0.451, 2.143, -0.660); force (-4056, 852, 4726); work (456)
C6: at (0.380, -0.173, -1.134); relaxed (0.403, 0.059, -1.130); force (-3400, 16017, -1663); work (1816)
C7: at (0.925, 0.635, -2.355); relaxed (0.729, 0.532, -2.390); force (-1742, -6511, 4059); work (435)
C8: at (1.297, -0.312, -3.224); relaxed (1.380, -0.424, -3.192); force (3153, -4695, -38); work (393)
C9: at (1.529, -1.622, -2.725); relaxed (1.545, -1.611, -2.529); force (-3898, 5952, 4652); work (457)
S10: at (0.927, -1.529, -0.941); relaxed (0.914, -1.583, -0.949); force (3476, -9438, -1616); work (239)
C11: at (-1.174, -0.558, 3.136); relaxed (-1.236, -0.526, 3.272); force (-3029, -651, 7700); work (607)
Br12: at (-0.461, 0.934, 4.391); relaxed (-0.370, 0.806, 4.394); force (-301, -1126, -951); work (57)
H13: at (-1.255, 1.457, 1.639); relaxed (-1.135, 1.503, 1.641); force (-2033, 2542, 1946); work (-62)
H14: at (-0.997, 2.613, 0.135); relaxed (-0.889, 2.684, 0.004); force (2865, -510, -4158); work (409)
H15: at (0.610, 1.478, -2.713); relaxed (0.496, 1.536, -2.704); force (-1691, 5103, -1023); work (240)
H16: at (1.878, -0.248, -4.079); relaxed (1.707, -0.245, -4.204); force (293, 1150, -2259); work (118)
H17: at (1.932, -2.486, -2.905); relaxed (2.009, -2.511, -2.895); force (2407, -4341, -1811); work (138)
H18: at (-2.264, -0.352, 3.235); relaxed (-2.286, -0.252, 3.237); force (780, -105, -522); work (-14)
H19: at (-0.976, -1.525, 3.689); relaxed (-1.098, -1.487, 3.752); force (-126, 1196, -417); work (17)

Sum of the work: 11540 meV. Energy above the relaxed shape: 10833 meV

N#Cc1ccc(/N=C\C=C\C(F)(F)F)cc1

N1: at (1.525, -3.860, -3.630); relaxed (1.656, -3.746, -3.701); force (-486, -8894, -5590); work (-340)
C2: at (1.642, -2.955, -3.039); relaxed (1.563, -2.810, -3.026); force (-1212, 11539, 6393); work (926)
C3: at (1.366, -1.653, -2.251); relaxed (1.447, -1.651, -2.190); force (3610, 867, -172); work (142)
C4: at (2.350, -1.549, -1.036); relaxed (2.051, -1.633, -0.932); force (-5484, -1807, -1355); work (825)
C5: at (1.939, -0.497, -0.187); relaxed (1.946, -0.508, -0.128); force (-32, -2490, -6303); work (-172)
C6: at (1.169, 0.552, -0.688); relaxed (1.226, 0.601, -0.572); force (2834, 2712, 4659); work (417)
N7: at (1.099, 1.723, 0.194); relaxed (1.176, 1.768, 0.217); force (15672, -2145, -13352); work (402)
C8: at (0.254, 1.630, 0.863); relaxed (0.228, 1.925, 1.057); force (-16442, 7221, 19459); work (3166)
C9: at (-1.014, 0.982, 1.336); relaxed (-0.872, 0.997, 1.318); force (9837, -2573, -9518); work (765)
C10: at (-1.735, 1.253, 2.235); relaxed (-1.798, 1.285, 2.234); force (-9577, 2974, 8685); work (345)
C11: at (-2.971, 0.391, 2.633); relaxed (-2.944, 0.382, 2.546); force (-1686, 414, -6950); work (278)
F12: at (-2.857, 0.043, 3.787); relaxed (-2.920, 0.011, 3.832); force (428, -2020, 5895); work (151)
F13: at (-3.173, -0.749, 1.808); relaxed (-2.944, -0.726, 1.807); force (1212, 1407, 1119); work (154)
F14: at (-4.220, 0.985, 2.484); relaxed (-4.110, 1.005, 2.340); force (1723, 481, 215); work (84)
C15: at (0.716, 0.864, -1.837); relaxed (0.630, 0.587, -1.833); force (4569, -12088, -4122); work (1469)
C16: at (0.707, -0.446, -2.725); relaxed (0.735, -0.535, -2.637); force (1293, -1165, 998); work (114)
H17: at (2.672, -2.636, -0.713); relaxed (2.602, -2.497, -0.591); force (162, 2742, -332); work (165)
H18: at (2.425, -0.574, 0.642); relaxed (2.420, -0.481, 0.842); force (2169, 847, 5579); work (592)
H19: at (0.335, 2.643, 1.698); relaxed (0.239, 2.843, 1.641); force (-648, -1663, -1263); work (-99)
H20: at (-0.862, 0.134, 0.813); relaxed (-0.921, 0.074, 0.756); force (-1867, -3795, -1404); work (209)
H21: at (-1.766, 2.170, 2.836); relaxed (-1.774, 2.201, 2.809); force (538, -145, -324); work (0)
H22: at (0.052, 1.340, -2.227); relaxed (0.091, 1.460, -2.175); force (-6971, 7258, -3423); work (211)
H23: at (0.192, -0.514, -3.715); relaxed (0.270, -0.554, -3.612); force (358, 323, 1107); work (65)

Sum of the work: 9868 meV. Energy above the relaxed shape: 10308 meV